## Computed bond dissociation enthalpies (isolated molecules, 298.15 K, machine-learned potential, ±3 kJ/mol)

### COc1ccccc1C(N)Oc1nsc(NO)n1

bond: radicals formed | bond dissociation enthalpy (kJ/mol)
C-O: [CH3] (methyl radical) + NC(Oc1nsc(NO)n1)c1ccccc1[O] | 262.8
C-O: C[O] (methoxy radical) + NC(Oc1nsc(NO)n1)c1[c]cccc1 | 422.3
C-C: COc1[c]cccc1 + N[CH]Oc1nsc(NO)n1 | 415.7
C-N: COc1ccccc1[CH]Oc1nsc(NO)n1 + [NH2] (amino radical) | 323.1
C-O: COc1ccccc1[CH]N + [O]c1nsc(NO)n1 | 233.7
C-O: COc1ccccc1C(N)[O] + ONc1n[c]ns1 | 452.1
C-N: COc1ccccc1C(N)Oc1n[c]sn1 + [NH]O | 366.0
N-O: COc1ccccc1C(N)Oc1nsc([NH])n1 + [OH] (hydroxyl radical) | 200.6
C-H: [CH2]Oc1ccccc1C(N)Oc1nsc(NO)n1 + [H] (hydrogen atom) | 405.8
C-H: COc1[c]cccc1C(N)Oc1nsc(NO)n1 + [H] (hydrogen atom) | 467.6
C-H: COc1c[c]ccc1C(N)Oc1nsc(NO)n1 + [H] (hydrogen atom) | 471.3
C-H: COc1cc[c]cc1C(N)Oc1nsc(NO)n1 + [H] (hydrogen atom) | 474.5
C-H: COc1ccc[c]c1C(N)Oc1nsc(NO)n1 + [H] (hydrogen atom) | 474.3
C-H: COc1ccccc1[C](N)Oc1nsc(NO)n1 + [H] (hydrogen atom) | 356.1
N-H: COc1ccccc1C([NH])Oc1nsc(NO)n1 + [H] (hydrogen atom) | 437.7
N-H: COc1ccccc1C(N)Oc1nsc([N]O)n1 + [H] (hydrogen atom) | 325.7
O-H: COc1ccccc1C(N)Oc1nsc(N[O])n1 + [H] (hydrogen atom) | 315.5

### COC(CF)(CC(=O)O)OC

C-O: [CH3] (methyl radical) + COC([O])(CF)CC(=O)O | 346.9
C-O: C[O] (methoxy radical) + CO[C](CF)CC(=O)O | 359.3
C-C: CO[C](CC(=O)O)OC + [CH2]F | 363.8
C-F: [CH2]C(CC(=O)O)(OC)OC + [F] (fluorine atom) | 465.0
C-C: CO[C](CF)OC + [CH2]C(=O)O | 338.8
C-C: [CH2]C(CF)(OC)OC + O=[C]O | 383.3
C-O: COC(CF)(C[C]=O)OC + [OH] (hydroxyl radical) | 454.2
C-H: [CH2]OC(CF)(CC(=O)O)OC + [H] (hydrogen atom) | 404.2
C-H: COC([CH]F)(CC(=O)O)OC + [H] (hydrogen atom) | 419.8
C-H: COC([CH]C(=O)O)(CF)OC + [H] (hydrogen atom) | 405.4
O-H: COC(CF)(CC([O])=O)OC + [H] (hydrogen atom) | 455.0

### Cc1cccc(C(=O)NCc2ccccc2)c1

C-C: [CH3] (methyl radical) + O=C(NCc1ccccc1)c1c[c]ccc1 | 433.1
C-C: Cc1c[c]ccc1 + O=[C]NCc1ccccc1 | 424.4
C-N: Cc1cccc([C]=O)c1 + [NH]Cc1ccccc1 | 404.4
C-N: Cc1cccc(C([NH])=O)c1 + [CH2]c1ccccc1 (benzyl radical) | 343.9
C-C: [CH2]NC(=O)c1cccc(C)c1 + [c]1ccccc1 (phenyl radical) | 401.0
C-H: [CH2]c1cccc(C(=O)NCc2ccccc2)c1 + [H] (hydrogen atom) | 376.1
C-H: Cc1[c]ccc(C(=O)NCc2ccccc2)c1 + [H] (hydrogen atom) | 471.5
C-H: Cc1c[c]cc(C(=O)NCc2ccccc2)c1 + [H] (hydrogen atom) | 471.2
C-H: Cc1cc[c]c(C(=O)NCc2ccccc2)c1 + [H] (hydrogen atom) | 464.6
N-H: Cc1cccc(C(=O)[N]Cc2ccccc2)c1 + [H] (hydrogen atom) | 444.2
C-H: Cc1cccc(C(=O)N[CH]c2ccccc2)c1 + [H] (hydrogen atom) | 343.7
C-H: Cc1cccc(C(=O)NCc2[c]cccc2)c1 + [H] (hydrogen atom) | 470.1
C-H: Cc1cccc(C(=O)NCc2c[c]ccc2)c1 + [H] (hydrogen atom) | 470.7
C-H: Cc1cccc(C(=O)NCc2cc[c]cc2)c1 + [H] (hydrogen atom) | 471.8
C-H: Cc1[c]c(C(=O)NCc2ccccc2)ccc1 + [H] (hydrogen atom) | 463.2